Bonds broken and formed, computed (gas phase, 298.15 K, bond dissociation enthalpies in kcal/mol, machine-learned potential, ±0.5 kcal/mol)

Nc1csc(S)n1 + CCl -> CN + Sc1nc(Cl)cs1; broken N-C in Nc1csc(S)n1 107.2, C-Cl in CCl 83.6; formed N-C in CN 84.2, C-Cl in Sc1nc(Cl)cs1 96.8; ΔH 190.8 - 181.0 = 9.8 kcal/mol

Nc1cscn1 + Cl -> Nc1ncsc1Cl + [H][H]; broken C-H in Nc1cscn1 116.2, Cl-H in Cl 103.0; formed C-Cl in Nc1ncsc1Cl 96.4, H-H in [H][H] 104.1; ΔH 219.2 - 200.5 = 18.7 kcal/mol